Conformers (calculated, isolated molecules, atoms numbered as in the SMILES, hydrogens last, from a machine-learned potential, ±0.4 kJ/mol)

**CSCNC(=O)Cc1ccccc1**

conformer: shape | energy above the lowest (kJ/mol)
- 1: C1-S2-C3-N4 -64°; S2-C3-N4-C5 103°; C3-N4-C5-O6 6°; N4-C5-C7-C8 6°; C5-C7-C8-C9 -92° | 0.0
- 2: C1-S2-C3-N4 -66°; S2-C3-N4-C5 104°; C3-N4-C5-O6 7°; N4-C5-C7-C8 7°; C5-C7-C8-C9 -95° | 0.0
- 3: C1-S2-C3-N4 -63°; S2-C3-N4-C5 107°; C3-N4-C5-O6 8°; N4-C5-C7-C8 34°; C5-C7-C8-C9 -100° | 0.3
- 4: C1-S2-C3-N4 63°; S2-C3-N4-C5 -105°; C3-N4-C5-O6 -12°; N4-C5-C7-C8 -90°; C5-C7-C8-C9 -67° | 0.3
- 5: C1-S2-C3-N4 -64°; S2-C3-N4-C5 -81°; C3-N4-C5-O6 -17°; N4-C5-C7-C8 -50°; C5-C7-C8-C9 -62° | 5.9

**CSCNC(C)=O**

- 1: C1-S2-C3-N4 67°; S2-C3-N4-C5 -104°; C3-N4-C5-C6 177° | 0.0
- 2: C1-S2-C3-N4 -62°; S2-C3-N4-C5 -74°; C3-N4-C5-C6 -14° | 12.7
- 3: C1-S2-C3-N4 -64°; S2-C3-N4-C5 106°; C3-N4-C5-C6 13° | 13.1
- 4: C1-S2-C3-N4 -178°; S2-C3-N4-C5 -81°; C3-N4-C5-C6 -13° | 17.9
- 5: C1-S2-C3-N4 180°; S2-C3-N4-C5 179°; C3-N4-C5-C6 -180° | 18.7

**C[Si](C)(C)CC(=O)NCBr**

- 1: C1-Si2-C5-C6 52°; Si2-C5-C6-O7 -87°; C5-C6-N8-C9 -167°; C6-N8-C9-Br10 84° | 0.0
- 2: C1-Si2-C5-C6 -175°; Si2-C5-C6-O7 86°; C5-C6-N8-C9 -15°; C6-N8-C9-Br10 -75° | 9.6
- 3: C1-Si2-C5-C6 179°; Si2-C5-C6-O7 2°; C5-C6-N8-C9 -15°; C6-N8-C9-Br10 -77° | 14.6

**C[Si](C)(C)CC(=O)NCC#N**

- 1: C1-Si2-C5-C6 -60°; Si2-C5-C6-O7 82°; C5-C6-N8-C9 166°; C6-N8-C9-C10 -88° | 0.0
- 2: C1-Si2-C5-C6 -58°; Si2-C5-C6-O7 -80°; C5-C6-N8-C9 -167°; C6-N8-C9-C10 86° | 0.0
- 3: C1-Si2-C5-C6 -176°; Si2-C5-C6-O7 -79°; C5-C6-N8-C9 -168°; C6-N8-C9-C10 91° | 0.1
- 4: C1-Si2-C5-C6 -66°; Si2-C5-C6-O7 77°; C5-C6-N8-C9 168°; C6-N8-C9-C10 -92° | 0.3
- 5: C1-Si2-C5-C6 -50°; Si2-C5-C6-O7 -67°; C5-C6-N8-C9 177°; C6-N8-C9-C10 -98° | 3.2